Distorted molecules, computed positions (Å), displacements from the relaxed shape (Å), forces (eV/Å, ±0.009) and work on the way back, half of force times distance (eV). Atoms in the order of the SMILES, hydrogens last

**C#C/C(CBr)=N/O**

{"atoms": ["C", "C", "C", "C", "Br", "N", "O", "H", "H", "H", "H"],
 "positions": [[1.059, 2.393, -0.647], [0.712, 1.333, -0.496], [-0.056, 0.016, -0.333], [-0.513, -0.295, 0.954], [0.92, -0.768, 2.318], [-0.024, -0.916, -1.222], [-0.567, -2.102, -0.894], [1.486, 3.375, -0.88], [-1.376, -0.996, 1.008], [-0.892, 0.694, 1.488], [-0.485, -2.553, -1.511]],
 "displacements": [[0.107, -0.017, 0.061], [0.195, 0.036, 0.051], [-0.04, 0.014, -0.07], [0.034, -0.028, -0.152], [0.019, 0.074, 0.044], [-0.032, -0.059, -0.001], [-0.06, -0.022, -0.083], [0.144, -0.008, -0.009], [-0.103, 0.074, -0.092], [0.058, 0.059, -0.062], [-0.055, 0.06, 0.095]],
 "forces": [[4.03, 10.514, -1.763], [-5.287, -11.9, 0.815], [2.911, 0.585, -1.327], [-2.924, 2.321, 5.224], [-0.661, -0.111, -1.0], [1.035, 1.599, -2.11], [-2.728, 11.384, 17.208], [-0.532, -1.059, 0.439], [1.197, 0.123, -0.033], [0.675, -2.007, -1.177], [2.285, -11.452, -16.278]],
 "work": [[-0.072], [0.709], [0.008], [0.479], [0.032], [0.063], [0.758], [0.036], [0.056], [0.003], [1.18]]}

Sum of the work: 3.250 eV. Energy above the relaxed shape: 2.826 eV

**C=CC(=O)CC(=C)C**

{"atoms": ["C", "C", "C", "O", "C", "C", "C", "C", "H", "H", "H", "H", "H", "H", "H", "H", "H", "H"],
 "positions": [[2.224, -1.85, 0.914], [1.178, -1.445, 0.267], [1.186, -0.16, -0.541], [2.153, 0.551, -0.553], [-0.116, 0.189, -1.249], [-1.15, 0.64, -0.234], [-2.24, -0.113, -0.041], [-0.857, 1.957, 0.418], [2.239, -2.801, 1.482], [3.136, -1.315, 0.91], [0.223, -1.997, 0.272], [-0.472, -0.66, -1.798], [0.162, 0.988, -1.936], [-2.397, -1.005, -0.527], [-2.985, 0.252, 0.699], [0.081, 1.901, 0.975], [-1.625, 2.202, 1.177], [-0.756, 2.73, -0.28]],
 "displacements": [[-0.008, 0.022, -0.01], [0.022, -0.001, 0.004], [-0.002, 0.016, -0.023], [-0.016, 0.013, -0.003], [-0.023, -0.002, -0.005], [-0.013, -0.002, 0.02], [-0.009, -0.029, -0.026], [-0.001, 0.02, -0.028], [0.021, -0.007, -0.005], [-0.008, -0.023, 0.005], [-0.007, 0.006, 0.0], [-0.016, 0.02, -0.005], [0.018, -0.002, 0.01], [0.019, 0.008, 0.011], [-0.015, 0.013, -0.006], [-0.018, 0.002, 0.003], [0.015, 0.026, 0.016], [0.026, -0.021, -0.003]],
 "forces": [[1.272, -2.126, 1.611], [-2.579, 0.887, -1.5], [-0.664, -1.197, 0.71], [0.628, 0.652, -0.216], [0.676, 0.569, 0.459], [0.12, -0.262, -0.884], [-0.066, 2.766, 2.091], [-0.591, -1.31, 2.049], [-0.176, 0.736, -0.411], [0.697, 0.64, -0.115], [0.632, 0.23, 0.038], [-0.194, -0.482, -0.282], [-0.276, 0.096, -0.076], [-0.341, -1.775, -0.994], [0.457, -0.519, -0.666], [0.11, -0.024, -0.137], [0.264, -0.02, -0.594], [0.03, 1.14, -1.083]],
 "work": [[0.037], [0.032], [0.017], [0.0], [0.009], [0.009], [0.067], [0.041], [0.003], [0.01], [0.002], [0.003], [0.003], [0.016], [0.005], [0.001], [0.003], [0.01]]}

Sum of the work: 0.269 eV. Energy above the relaxed shape: 0.263 eV

**N/C=C/C=C\CF**

{"atoms": ["N", "C", "C", "C", "C", "C", "F", "H", "H", "H", "H", "H", "H", "H", "H"],
 "positions": [[2.734, 0.315, -1.393], [1.478, -0.237, -1.321], [0.703, 0.026, -0.305], [-0.758, -0.638, -0.349], [-1.683, -0.509, 0.631], [-1.649, 0.182, 1.923], [-2.724, 1.338, 1.799], [3.191, 0.335, -2.34], [2.779, 1.095, -0.854], [1.27, -0.905, -2.094], [0.851, 0.581, 0.424], [-0.983, -1.142, -1.306], [-2.656, -0.931, 0.403], [-1.821, -0.4, 2.633], [-0.753, 0.711, 2.006]],
 "displacements": [[-0.007, 0.019, -0.034], [0.029, -0.04, -0.003], [0.146, 0.005, 0.03], [-0.011, -0.032, 0.005], [0.039, -0.003, 0.066], [-0.01, -0.088, 0.094], [-0.124, 0.053, -0.035], [0.061, -0.078, -0.062], [-0.147, 0.014, -0.095], [0.074, -0.047, 0.044], [0.026, -0.099, -0.057], [-0.038, 0.086, -0.085], [-0.004, 0.101, 0.008], [0.029, -0.042, -0.062], [-0.083, -0.032, 0.041]],
 "forces": [[1.048, -2.444, -3.33], [1.924, 0.734, -0.109], [-6.868, -6.736, -5.393], [2.614, 1.73, 0.581], [-0.694, -0.751, -1.543], [-0.206, 6.398, -7.523], [2.038, -2.624, 0.725], [-0.834, 0.276, 1.856], [0.857, 2.698, 1.338], [-0.725, -0.965, -0.933], [1.856, 5.12, 6.374], [-0.015, 0.172, 0.833], [-0.014, -0.174, 0.07], [-2.209, -4.35, 6.45], [1.23, 0.913, 0.606]],
 "work": [[-0.03], [-0.013], [0.599], [0.041], [0.063], [0.634], [0.209], [0.094], [0.108], [0.025], [0.411], [0.028], [0.008], [0.141], [0.053]]}

Sum of the work: 2.370 eV. Energy above the relaxed shape: 2.309 eV

**CC(=O)O[C@H]1C=C(O)C1**

{"atoms": ["C", "C", "O", "O", "C", "C", "C", "O", "C", "H", "H", "H", "H", "H", "H", "H", "H"],
 "positions": [[-1.224, -2.733, 0.613], [-0.646, -1.62, -0.197], [-0.248, -1.818, -1.309], [-0.759, -0.434, 0.372], [-0.332, 0.648, -0.516], [-0.172, 1.989, 0.259], [1.249, 1.98, 0.163], [2.123, 2.974, 0.446], [1.308, 0.714, -0.59], [-2.317, -2.567, 0.874], [-0.725, -2.737, 1.633], [-1.158, -3.688, 0.157], [-0.781, 0.51, -1.496], [-1.04, 2.498, 0.662], [1.715, 3.643, 0.815], [1.754, -0.039, 0.072], [1.692, 0.718, -1.572]],
 "displacements": [[0.032, -0.002, -0.039], [0.052, 0.053, 0.054], [-0.008, 0.043, 0.041], [0.01, 0.023, 0.05], [-0.05, 0.03, -0.021], [0.074, 0.064, 0.014], [0.163, -0.033, 0.062], [0.075, 0.073, 0.052], [0.041, 0.008, 0.025], [-0.016, -0.053, 0.01], [-0.006, -0.01, 0.035], [0.007, 0.011, -0.015], [0.023, -0.085, -0.048], [-0.024, -0.05, -0.009], [0.063, -0.022, -0.007], [-0.032, 0.029, 0.125], [0.034, -0.039, 0.057]],
 "forces": [[-0.933, 0.888, 3.065], [-1.338, -1.357, -0.219], [0.787, 0.273, -0.927], [0.141, 1.201, -0.288], [3.301, 0.705, 1.776], [1.451, -1.753, -1.078], [-5.297, 2.416, 0.128], [3.738, -6.347, -3.064], [-0.785, -1.122, 1.201], [1.255, 0.131, -0.522], [-0.458, -0.186, -1.169], [0.404, -0.602, -0.572], [-0.209, 0.441, 0.201], [0.642, 0.594, 0.277], [-3.365, 5.096, 2.855], [-0.021, -0.329, -0.677], [0.686, -0.049, -0.985]],
 "work": [[0.076], [0.077], [0.016], [-0.007], [0.091], [0.01], [0.468], [0.171], [0.006], [0.016], [0.018], [-0.002], [0.026], [0.024], [0.172], [0.047], [0.015]]}

Sum of the work: 1.222 eV. Energy above the relaxed shape: 1.221 eV

**N/C(O)=C\C(=O)CBr**

{"atoms": ["N", "C", "O", "C", "C", "O", "C", "Br", "H", "H", "H", "H", "H", "H"],
 "positions": [[1.566, 0.055, -1.503], [1.39, -0.318, -0.523], [2.57, -1.109, -0.069], [0.335, -0.148, 0.205], [-0.794, 0.486, -0.027], [-1.234, 0.829, -1.221], [-1.932, 0.421, 0.93], [-1.879, -0.24, 2.732], [0.709, 0.574, -2.025], [2.013, -0.024, -2.206], [2.443, -1.451, 0.939], [0.458, -0.905, 1.292], [-3.004, 0.086, 0.578], [-2.409, 1.533, 1.062]],
 "displacements": [[0.16, -0.088, 0.177], [0.005, 0.045, -0.069], [0.04, -0.13, 0.048], [0.024, 0.127, -0.2], [0.087, 0.115, -0.018], [-0.18, -0.07, -0.101], [0.163, -0.034, 0.028], [0.019, -0.017, 0.022], [0.156, -0.03, -0.045], [-0.198, -0.034, 0.055], [0.003, -0.123, 0.166], [0.07, -0.2, -0.098], [-0.097, 0.191, 0.129], [-0.022, 0.036, 0.07]],
 "forces": [[-6.16, 14.37, -20.61], [2.207, -12.328, 24.108], [-2.405, -0.125, 3.014], [0.091, -4.07, 9.389], [-5.384, -0.096, -4.281], [2.088, 0.313, 2.251], [-5.063, 3.568, 0.656], [0.601, -0.261, 0.239], [0.842, -0.9, 2.334], [9.274, -2.372, -9.947], [0.083, 1.449, -3.707], [-0.794, 2.86, -3.06], [2.715, -0.432, -0.261], [1.908, -1.979, -0.125]],
 "work": [[2.949], [1.104], [-0.032], [1.196], [0.201], [0.313], [0.464], [-0.011], [-0.027], [1.151], [0.397], [0.164], [0.19], [0.061]]}

Sum of the work: 8.120 eV. Energy above the relaxed shape: 7.840 eV

**C=CC/C=C/C=C\C=C/OC(C)=O**

{"atoms": ["C", "C", "C", "C", "C", "C", "C", "C", "C", "O", "C", "C", "O", "H", "H", "H", "H", "H", "H", "H", "H", "H", "H", "H", "H", "H", "H"],
 "positions": [[-5.604, -1.468, 1.856], [-4.354, -1.609, 1.539], [-3.23, -0.781, 2.122], [-2.489, 0.048, 1.113], [-1.292, -0.124, 0.812], [-0.652, 0.69, -0.31], [0.679, 0.639, -0.596], [1.658, -0.144, -0.039], [2.919, -0.237, -0.432], [3.345, 0.59, -1.403], [4.759, 0.622, -1.763], [5.016, 1.611, -2.837], [5.605, -0.007, -1.127], [-6.44, -2.014, 1.25], [-5.94, -0.714, 2.688], [-4.084, -2.361, 0.704], [-2.549, -1.457, 2.519], [-3.612, -0.131, 2.948], [-3.076, 0.774, 0.621], [-0.66, -0.779, 1.244], [-1.265, 1.398, -0.825], [1.032, 1.419, -1.38], [1.396, -0.784, 0.706], [3.697, -0.749, -0.005], [4.725, 2.57, -2.479], [6.091, 1.641, -3.045], [4.406, 1.32, -3.681]],
 "displacements": [[0.046, -0.007, 0.016], [0.014, -0.011, 0.034], [0.016, 0.024, 0.013], [0.062, 0.012, 0.031], [-0.035, -0.041, 0.062], [-0.026, -0.045, -0.044], [0.006, -0.058, 0.037], [-0.024, 0.025, 0.026], [-0.049, -0.057, 0.005], [-0.057, -0.079, 0.03], [0.026, -0.032, -0.039], [-0.013, -0.016, -0.016], [0.076, 0.039, 0.037], [-0.017, 0.034, -0.115], [0.016, 0.042, 0.085], [0.006, -0.054, -0.029], [-0.03, 0.021, -0.049], [0.038, 0.037, 0.048], [0.084, 0.0, 0.054], [-0.002, 0.048, -0.02], [0.009, -0.044, -0.054], [0.029, 0.049, 0.034], [-0.019, 0.079, -0.012], [-0.03, 0.067, 0.007], [0.01, -0.054, 0.041], [0.0, 0.024, -0.009], [-0.056, -0.037, 0.029]],
 "forces": [[-4.338, 0.729, 0.695], [2.341, -0.746, -1.966], [-1.242, 0.926, 0.02], [-5.991, -0.264, 2.135], [4.997, 2.513, -4.922], [0.638, -1.231, 1.879], [-1.854, 3.777, -2.915], [1.307, -0.803, -0.105], [-0.119, 1.457, -0.661], [2.482, 1.052, -2.325], [0.059, -1.416, 3.112], [0.375, -0.806, -0.022], [-2.168, 1.158, -1.555], [1.616, 0.967, 1.516], [0.6, -1.53, -1.742], [-0.274, 1.352, 1.415], [1.412, -1.152, 1.059], [0.11, -0.544, -0.593], [-0.567, 0.779, -0.629], [1.698, -2.296, 1.588], [-0.335, 0.235, -0.199], [-0.61, -1.572, 1.246], [-0.656, -1.749, 2.113], [1.326, -1.618, 1.214], [-0.45, 0.767, 0.157], [-0.438, -0.231, -0.136], [0.079, 0.25, -0.378]],
 "work": [[0.097], [0.013], [-0.001], [0.154], [0.292], [0.022], [0.169], [0.027], [0.04], [0.147], [0.037], [-0.004], [0.089], [0.084], [0.101], [0.058], [0.059], [0.022], [0.041], [0.073], [0.001], [0.026], [0.076], [0.07], [0.02], [0.002], [0.012]]}

Sum of the work: 1.727 eV. Energy above the relaxed shape: 1.730 eV